# Proton affinities, calculated (gas phase, 298.15 K, ±2 kJ/mol)

## O=C1CC(c2ccncc2)C(=O)N1

ion formed: atom; proton affinity (kJ/mol)
- O=C1CC(c2cc[nH+]cc2)C(=O)N1: N; 930
- O=C1CC(c2ccncc2)C(=[OH+])N1: O; 824
- O=C1NC(=[OH+])CC1c1ccncc1: O; 813

## N#CCC(=O)OP(=O)(O)O

- N#CCC(=O)OP(O)(O)=[OH+]: O; 822
- N#CCC(=[OH+])OP(=O)(O)O: O; 785
- [NH+]#CCC(=O)OP(=O)(O)O: N; 771
- N#CCC(=O)OP(=O)(O)[OH2+]: O; 706
- N#CCC(=O)[OH+]P(=O)(O)O: O; 671

## CSC1CCCC1OC(C)=O

- C[SH+]C1CCCC1OC(C)=O: S; 882
- CSC1CCCC1OC(C)=[OH+]: O; 879
- CSC1CCCC1[OH+]C(C)=O: O; 805

## CC(C)(C)c1cncc(C(=O)O)c1

- CC(C)(C)c1c[nH+]cc(C(=O)O)c1: N; 937
- CC(C)(C)c1cncc(C(O)=[OH+])c1: O; 815

## CCOc1nccc(C=NO)c1S

- CCOc1[nH+]ccc(C=NO)c1S: N; 929
- CCOc1nccc(C=[NH+]O)c1S: N; 870
- CC[OH+]c1nccc(C=NO)c1S: O; 804
- CCOc1nccc(C=N[OH2+])c1S: O; 799

## Cc1ccc(C=CO[Si](C)(C)C)cc1

- Cc1ccc(C=C[OH+][Si](C)(C)C)cc1: O; 845

## CSC1CCN(Br)C(=O)C1

- CSC1CCN(Br)C(=[OH+])C1: O; 901
- C[SH+]C1CCN(Br)C(=O)C1: S; 821

## NCc1cnc(N)nc1

- NCc1cnc(N)[nH+]c1: N; 941
- Nc1ncc(C[NH3+])cn1: N; 913
- NCc1cnc([NH3+])nc1: N; 872

## Cc1coc(C(N)=O)n1

- Cc1coc(C(N)=O)[nH+]1: N; 897
- Cc1coc(C(N)=[OH+])n1: O; 878

## NC(=O)N1CC1Cc1ccccc1

- NC(=[OH+])N1CC1Cc1ccccc1: O; 914

## COc1cccc(C(=O)C[N+](=O)[O-])c1

- COc1cccc(C(=[OH+])C[N+](=O)[O-])c1: O; 844
- C[OH+]c1cccc(C(=O)C[N+](=O)[O-])c1: O; 758

## CC(C)c1ccc(O)o1

- CC(C)c1ccc([OH2+])o1: O; 718